Calculated reaction enthalpies from bond strengths (isolated molecules, 298.15 K, bond dissociation enthalpies in kJ/mol, machine-learned potential, ±2 kJ/mol)

CC(=O)C1CCCCC1Br + hydrogen fluoride, F → fluoromethane, CF + O=CC1CCCCC1Br; broken C-C in CC(=O)C1CCCCC1Br 357.1, F-H in hydrogen fluoride, F 570.3; formed C-F in fluoromethane, CF 461.5, C-H in O=CC1CCCCC1Br 373.3; ΔH 927.4 - 834.8 = 92.6 kJ/mol